Computed reaction enthalpies from bond strengths (gas phase, 298.15 K, bond dissociation enthalpies in kcal/mol, from a machine-learned potential, ±0.5 kcal/mol):

COCC(N)CC(C)(C)C + F (hydrogen fluoride) -> CF (fluoromethane) + CC(C)(C)CC(N)CO
Broken: C-O in COCC(N)CC(C)(C)C 83.6, F-H in F (hydrogen fluoride) 136.3
Formed: C-F in CF (fluoromethane) 110.3, O-H in CC(C)(C)CC(N)CO 106.2
ΔH = 219.9 - 216.5 = 3.4 kcal/mol